Calculated positions (Å), relaxed positions (Å), forces (meV/Å, ±9) and work on the way back, half of force times distance (meV), a distorted molecule. Atoms in the order of the SMILES, hydrogens last

N#Cc1ccc([C@@H]2C(=O)NC(=O)[C@@H]2C2CC2)cc1

Positions:
N1 -2.246 -2.294 -5.063
C2 -1.622 -1.877 -4.181
C3 -0.849 -1.361 -3.089
C4 -0.906 -1.981 -1.839
C5 -0.158 -1.542 -0.670
C6 0.661 -0.366 -0.963
C7 1.448 0.234 0.167
C8 1.944 -0.761 1.211
O9 2.327 -1.888 1.040
N10 1.930 -0.097 2.425
C11 1.327 1.149 2.392
O12 1.269 1.906 3.327
C13 0.739 1.334 1.002
C14 -0.771 1.197 1.022
C15 -1.601 1.777 2.127
C16 -1.472 0.284 1.989
C17 0.716 0.241 -2.218
C18 -0.034 -0.245 -3.280
H19 -1.533 -2.849 -1.703
H20 -0.195 -1.976 0.174
H21 2.363 0.667 -0.249
H22 2.320 -0.492 3.266
H23 1.000 2.331 0.649
H24 -1.205 1.246 0.033
H25 -1.084 2.244 2.950
H26 -2.541 2.229 1.850
H27 -2.321 -0.276 1.625
H28 -0.879 -0.228 2.734
H29 1.352 1.104 -2.367
H30 0.014 0.227 -4.249

Relaxed positions:
N1 -2.246 -2.294 -5.063
C2 -1.622 -1.877 -4.181
C3 -0.849 -1.361 -3.089
C4 -0.906 -1.981 -1.839
C5 -0.154 -1.483 -0.786
C6 0.661 -0.366 -0.963
C7 1.448 0.234 0.167
C8 1.944 -0.761 1.211
O9 2.327 -1.888 1.040
N10 1.930 -0.097 2.425
C11 1.327 1.149 2.392
O12 1.269 1.906 3.327
C13 0.739 1.334 1.002
C14 -0.771 1.197 1.022
C15 -1.601 1.777 2.127
C16 -1.472 0.284 1.989
C17 0.716 0.241 -2.218
C18 -0.034 -0.245 -3.280
H19 -1.533 -2.849 -1.703
H20 -0.195 -1.976 0.174
H21 2.363 0.667 -0.249
H22 2.320 -0.492 3.266
H23 1.000 2.331 0.649
H24 -1.205 1.246 0.033
H25 -1.084 2.244 2.950
H26 -2.541 2.229 1.850
H27 -2.321 -0.276 1.625
H28 -0.879 -0.228 2.734
H29 1.352 1.104 -2.367
H30 0.014 0.227 -4.249

Forces:
N1 23 25 21
C2 -38 -55 37
C3 224 105 396
C4 695 -194 2420
C5 340 5064 -10191
C6 -794 -1692 1513
C7 120 178 -85
C8 8 51 -5
O9 -10 -13 15
N10 0 -25 -42
C11 3 9 1
O12 -1 10 21
C13 -12 -13 2
C14 27 25 1
C15 -27 -1 -29
C16 -36 -23 -7
C17 -270 -390 143
C18 13 10 3
H19 -118 -62 -207
H20 -244 -3026 5855
H21 31 24 37
H22 10 -3 21
H23 4 3 3
H24 -2 -1 4
H25 9 7 14
H26 8 -4 1
H27 23 12 9
H28 6 -7 10
H29 11 -23 63
H30 -3 8 -22

Work:
N1 0
C2 0
C3 0
C4 0
C5 741
C6 0
C7 0
C8 0
O9 0
N10 0
C11 0
O12 0
C13 0
C14 0
C15 0
C16 0
C17 0
C18 0
H19 0
H20 0
H21 0
H22 0
H23 0
H24 0
H25 0
H26 0
H27 0
H28 0
H29 0
H30 0

Sum of the work: 741 meV. Energy above the relaxed shape: 691 meV